## Molecules in contact (calculated, isolated molecules, best geometry found, against the relaxed molecules far apart, from a machine-learned potential, ±0.4 kJ/mol)

pair: binding energy (kJ/mol); closest contact
- C=COCO with toluene (Cc1ccccc1): 14; H···C 2.86 Å
- ethylene oxide (C1CO1) with fluoromethane (CF): 14; O···H 2.45 Å
- C=CCCN with ammonia (N): 20; N···H 2.27 Å
- OC[C@@H]1C=N1 with methanol (CO): 30; H···O 1.86 Å